Bond dissociation enthalpy by substituent (computed, isolated molecules, 298.15 K, machine-learned potential, ±0.5 kcal/mol)

substituent	molecule	product	bond dissociation enthalpy (kcal/mol)
dimethylamino	CN(C)c1ccc(C(C)(C)C)s1	CN(C)c1[c]cc(C(C)(C)C)s1 + [H]	115.3
vinyl	C=Cc1ccc(C(C)(C)C)s1	C=Cc1[c]cc(C(C)(C)C)s1 + [H]	115.3
4-chlorophenyl	CC(C)(C)c1ccc(-c2ccc(Cl)cc2)s1	CC(C)(C)c1c[c]c(-c2ccc(Cl)cc2)s1 + [H]	114.8
acetamido	CC(=O)Nc1ccc(C(C)(C)C)s1	CC(=O)Nc1[c]cc(C(C)(C)C)s1 + [H]	115.8
phenyl	CC(C)(C)c1ccc(-c2ccccc2)s1	CC(C)(C)c1c[c]c(-c2ccccc2)s1 + [H]	114.7
chloro	CC(C)(C)c1ccc(Cl)s1	CC(C)(C)c1c[c]c(Cl)s1 + [H]	116.8
methylsulfonyl	CC(C)(C)c1ccc(S(C)(=O)=O)s1	CC(C)(C)c1c[c]c(S(C)(=O)=O)s1 + [H]	117.1
hydroxymethyl	CC(C)(C)c1ccc(CO)s1	CC(C)(C)c1c[c]c(CO)s1 + [H]	115.1

substituent	molecule	product	bond dissociation enthalpy (kcal/mol)
amino	CC(C)(C)CC(C)(C)N	C[C](N)CC(C)(C)C + [CH3]	77.3
H	CC(C)CC(C)(C)C	[CH3] + C[CH]CC(C)(C)C	85.6
hydroxymethyl	CC(C)(C)CC(C)(C)CO	C[C](CO)CC(C)(C)C + [CH3]	82.1
acetamido	CC(=O)NC(C)(C)CC(C)(C)C	C[C](CC(C)(C)C)NC(C)=O + [CH3]	79.2
dimethylamino	CN(C)C(C)(C)CC(C)(C)C	C[C](CC(C)(C)C)N(C)C + [CH3]	76.0
chloro	CC(C)(C)CC(C)(C)Cl	C[C](Cl)CC(C)(C)C + [CH3]	82.5
acetyl	CC(=O)C(C)(C)CC(C)(C)C	C[C](CC(C)(C)C)C(C)=O + [CH3]	73.6
bromo	CC(C)(C)CC(C)(C)Br	C[C](Br)CC(C)(C)C + [CH3]	83.0

substituent	molecule	product	bond dissociation enthalpy (kcal/mol)
tert-butyl	CC(C)(C)c1cncc(CN)c1	CC(C)(C)c1[c]ncc(CN)c1 + [H]	105.9
carboxy	NCc1cncc(C(=O)O)c1	NCc1cn[c]c(C(=O)O)c1 + [H]	108.3
hydroxymethyl	NCc1cncc(CO)c1	NCc1cn[c]c(CO)c1 + [H]	107.0
ethyl	CCc1cncc(CN)c1	CCc1[c]ncc(CN)c1 + [H]	106.8
benzyl	NCc1cncc(Cc2ccccc2)c1	NCc1cn[c]c(Cc2ccccc2)c1 + [H]	107.2
amino	NCc1cncc(N)c1	NCc1cn[c]c(N)c1 + [H]	106.4
methoxy	COc1cncc(CN)c1	COc1[c]ncc(CN)c1 + [H]	106.1
aminomethyl	NCc1cncc(CN)c1	NCc1[c]ncc(CN)c1 + [H]	106.6